## Bond lengths and angles (calculated, isolated molecules, atoms numbered as in the SMILES, hydrogens last)

### CCOCOCN(C)C

{"bond": "C1-C2", "length_angstrom": 1.508}
{"bond": "C2-O3", "length_angstrom": 1.421}
{"bond": "O3-C4", "length_angstrom": 1.398}
{"bond": "C4-O5", "length_angstrom": 1.395}
{"bond": "O5-C6", "length_angstrom": 1.437}
{"bond": "C6-N7", "length_angstrom": 1.418}
{"bond": "N7-C8", "length_angstrom": 1.453}
{"bond": "N7-C9", "length_angstrom": 1.453}
{"bond": "C1-H10", "length_angstrom": 1.088}
{"bond": "C1-H11", "length_angstrom": 1.088}
{"bond": "C1-H12", "length_angstrom": 1.089}
{"bond": "C2-H13", "length_angstrom": 1.096}
{"bond": "C2-H14", "length_angstrom": 1.092}
{"bond": "C4-H15", "length_angstrom": 1.093}
{"bond": "C4-H16", "length_angstrom": 1.093}
{"bond": "C6-H17", "length_angstrom": 1.095}
{"bond": "C6-H18", "length_angstrom": 1.091}
{"bond": "C8-H19", "length_angstrom": 1.089}
{"bond": "C8-H20", "length_angstrom": 1.089}
{"bond": "C8-H21", "length_angstrom": 1.096}
{"bond": "C9-H22", "length_angstrom": 1.089}
{"bond": "C9-H23", "length_angstrom": 1.089}
{"bond": "C9-H24", "length_angstrom": 1.096}

{"angle": "C1-C2-O3", "value_degrees": 108.0}
{"angle": "C2-O3-C4", "value_degrees": 112.7}
{"angle": "O3-C4-O5", "value_degrees": 113.4}
{"angle": "C4-O5-C6", "value_degrees": 112.4}
{"angle": "O5-C6-N7", "value_degrees": 111.3}
{"angle": "C6-N7-C8", "value_degrees": 112.9}
{"angle": "C6-N7-C9", "value_degrees": 113.1}
{"angle": "C8-N7-C9", "value_degrees": 111.7}

### CC(C)(C)[C@]1(Sc2nnns2)[C@H]2SCCC[C@H]2SC[C@H]1N

{"bond": "C1-C2", "length_angstrom": 1.540}
{"bond": "C2-C3", "length_angstrom": 1.531}
{"bond": "C2-C4", "length_angstrom": 1.541}
{"bond": "C2-C5", "length_angstrom": 1.605}
{"bond": "C5-S6", "length_angstrom": 1.878}
{"bond": "S6-C7", "length_angstrom": 1.730}
{"bond": "C7:N8", "length_angstrom": 1.315}
{"bond": "N8:N9", "length_angstrom": 1.357}
{"bond": "N9:N10", "length_angstrom": 1.275}
{"bond": "N10:S11", "length_angstrom": 1.682}
{"bond": "C5-C12", "length_angstrom": 1.550}
{"bond": "C12-S13", "length_angstrom": 1.831}
{"bond": "S13-C14", "length_angstrom": 1.805}
{"bond": "C14-C15", "length_angstrom": 1.519}
{"bond": "C15-C16", "length_angstrom": 1.523}
{"bond": "C16-C17", "length_angstrom": 1.531}
{"bond": "C17-S18", "length_angstrom": 1.811}
{"bond": "S18-C19", "length_angstrom": 1.806}
{"bond": "C19-C20", "length_angstrom": 1.537}
{"bond": "C20-N21", "length_angstrom": 1.454}
{"bond": "C20-C5", "length_angstrom": 1.586}
{"bond": "S11:C7", "length_angstrom": 1.708}
{"bond": "C17-C12", "length_angstrom": 1.534}
{"bond": "C1-H22", "length_angstrom": 1.091}
{"bond": "C1-H23", "length_angstrom": 1.086}
{"bond": "C1-H24", "length_angstrom": 1.090}
{"bond": "C3-H25", "length_angstrom": 1.087}
{"bond": "C3-H26", "length_angstrom": 1.091}
{"bond": "C3-H27", "length_angstrom": 1.091}
{"bond": "C4-H28", "length_angstrom": 1.089}
{"bond": "C4-H29", "length_angstrom": 1.086}
{"bond": "C4-H30", "length_angstrom": 1.090}
{"bond": "C12-H31", "length_angstrom": 1.091}
{"bond": "C14-H32", "length_angstrom": 1.093}
{"bond": "C14-H33", "length_angstrom": 1.089}
{"bond": "C15-H34", "length_angstrom": 1.091}
{"bond": "C15-H35", "length_angstrom": 1.092}
{"bond": "C16-H36", "length_angstrom": 1.091}
{"bond": "C16-H37", "length_angstrom": 1.095}
{"bond": "C17-H38", "length_angstrom": 1.089}
{"bond": "C19-H39", "length_angstrom": 1.079}
{"bond": "C19-H40", "length_angstrom": 1.089}
{"bond": "C20-H41", "length_angstrom": 1.094}
{"bond": "N21-H42", "length_angstrom": 1.014}
{"bond": "N21-H43", "length_angstrom": 1.010}

{"angle": "C1-C2-C3", "value_degrees": 107.3}
{"angle": "C1-C2-C4", "value_degrees": 104.0}
{"angle": "C1-C2-C5", "value_degrees": 111.2}
{"angle": "C3-C2-C4", "value_degrees": 106.7}
{"angle": "C3-C2-C5", "value_degrees": 111.4}
{"angle": "C4-C2-C5", "value_degrees": 115.6}
{"angle": "C2-C5-S6", "value_degrees": 107.2}
{"angle": "C2-C5-C12", "value_degrees": 114.0}
{"angle": "C2-C5-C20", "value_degrees": 112.2}
{"angle": "S6-C5-C12", "value_degrees": 108.9}
{"angle": "S6-C5-C20", "value_degrees": 101.9}
{"angle": "C12-C5-C20", "value_degrees": 111.7}
{"angle": "C5-S6-C7", "value_degrees": 109.8}
{"angle": "S6-C7-N8", "value_degrees": 129.5}

### COC(=O)[C@H]1COC[C@@H]1Br

{"bond": "C1-O2", "length_angstrom": 1.434}
{"bond": "O2-C3", "length_angstrom": 1.338}
{"bond": "C3=O4", "length_angstrom": 1.205}
{"bond": "C3-C5", "length_angstrom": 1.513}
{"bond": "C5-C6", "length_angstrom": 1.527}
{"bond": "C6-O7", "length_angstrom": 1.419}
{"bond": "O7-C8", "length_angstrom": 1.428}
{"bond": "C8-C9", "length_angstrom": 1.530}
{"bond": "C9-Br10", "length_angstrom": 1.952}
{"bond": "C9-C5", "length_angstrom": 1.523}
{"bond": "C1-H11", "length_angstrom": 1.083}
{"bond": "C1-H12", "length_angstrom": 1.087}
{"bond": "C1-H13", "length_angstrom": 1.086}
{"bond": "C5-H14", "length_angstrom": 1.088}
{"bond": "C6-H15", "length_angstrom": 1.086}
{"bond": "C6-H16", "length_angstrom": 1.093}
{"bond": "C8-H17", "length_angstrom": 1.090}
{"bond": "C8-H18", "length_angstrom": 1.088}
{"bond": "C9-H19", "length_angstrom": 1.082}

{"angle": "C1-O2-C3", "value_degrees": 114.5}
{"angle": "O2-C3-O4", "value_degrees": 123.9}
{"angle": "O2-C3-C5", "value_degrees": 110.9}
{"angle": "O4-C3-C5", "value_degrees": 125.3}
{"angle": "C3-C5-C6", "value_degrees": 110.8}
{"angle": "C3-C5-C9", "value_degrees": 109.8}
{"angle": "C6-C5-C9", "value_degrees": 100.9}
{"angle": "C5-C6-O7", "value_degrees": 104.2}
{"angle": "C6-O7-C8", "value_degrees": 109.1}
{"angle": "O7-C8-C9", "value_degrees": 106.8}
{"angle": "C8-C9-Br10", "value_degrees": 111.4}
{"angle": "C8-C9-C5", "value_degrees": 103.1}
{"angle": "Br10-C9-C5", "value_degrees": 109.4}

### CN(C)/C=C/[C@]12CN[C@@]1(Br)N[C@H](S(=O)(=O)Nc1ccnnn1)C2

{"bond": "C1-N2", "length_angstrom": 1.442}
{"bond": "N2-C3", "length_angstrom": 1.453}
{"bond": "N2-C4", "length_angstrom": 1.372}
{"bond": "C4=C5", "length_angstrom": 1.348}
{"bond": "C5-C6", "length_angstrom": 1.491}
{"bond": "C6-C7", "length_angstrom": 1.547}
{"bond": "C7-N8", "length_angstrom": 1.479}
{"bond": "N8-C9", "length_angstrom": 1.456}
{"bond": "C9-Br10", "length_angstrom": 1.942}
{"bond": "C9-N11", "length_angstrom": 1.433}
{"bond": "N11-C12", "length_angstrom": 1.453}
{"bond": "C12-S13", "length_angstrom": 1.785}
{"bond": "S13=O14", "length_angstrom": 1.423}
{"bond": "S13=O15", "length_angstrom": 1.426}
{"bond": "S13-N16", "length_angstrom": 1.648}
{"bond": "N16-C17", "length_angstrom": 1.390}
{"bond": "C17:C18", "length_angstrom": 1.389}
{"bond": "C18:C19", "length_angstrom": 1.373}
{"bond": "C19:N20", "length_angstrom": 1.345}
{"bond": "N20:N21", "length_angstrom": 1.310}
{"bond": "N21:N22", "length_angstrom": 1.325}
{"bond": "C12-C23", "length_angstrom": 1.533}
{"bond": "C9-C6", "length_angstrom": 1.568}
{"bond": "N22:C17", "length_angstrom": 1.333}
{"bond": "C23-C6", "length_angstrom": 1.542}
{"bond": "C1-H24", "length_angstrom": 1.087}
{"bond": "C1-H25", "length_angstrom": 1.098}
{"bond": "C1-H26", "length_angstrom": 1.089}
{"bond": "C3-H27", "length_angstrom": 1.087}
{"bond": "C3-H28", "length_angstrom": 1.088}
{"bond": "C3-H29", "length_angstrom": 1.095}
{"bond": "C4-H30", "length_angstrom": 1.084}
{"bond": "C5-H31", "length_angstrom": 1.081}
{"bond": "C7-H32", "length_angstrom": 1.091}
{"bond": "C7-H33", "length_angstrom": 1.089}
{"bond": "N8-H34", "length_angstrom": 1.009}
{"bond": "N11-H35", "length_angstrom": 1.013}
{"bond": "C12-H36", "length_angstrom": 1.095}
{"bond": "N16-H37", "length_angstrom": 1.011}
{"bond": "C18-H38", "length_angstrom": 1.077}
{"bond": "C19-H39", "length_angstrom": 1.080}
{"bond": "C23-H40", "length_angstrom": 1.088}
{"bond": "C23-H41", "length_angstrom": 1.087}

{"angle": "C1-N2-C3", "value_degrees": 115.1}
{"angle": "C1-N2-C4", "value_degrees": 117.5}
{"angle": "C3-N2-C4", "value_degrees": 116.4}
{"angle": "N2-C4-C5", "value_degrees": 126.8}
{"angle": "C4-C5-C6", "value_degrees": 123.5}
{"angle": "C5-C6-C7", "value_degrees": 115.4}
{"angle": "C5-C6-C9", "value_degrees": 120.8}
{"angle": "C5-C6-C23", "value_degrees": 115.6}
{"angle": "C7-C6-C9", "value_degrees": 85.2}
{"angle": "C7-C6-C23", "value_degrees": 114.0}
{"angle": "C9-C6-C23", "value_degrees": 101.8}
{"angle": "C6-C7-N8", "value_degrees": 90.0}
{"angle": "C7-N8-C9", "value_degrees": 91.8}
{"angle": "N8-C9-Br10", "value_degrees": 114.1}